Electron affinities of radicals (calculated, gas phase, 298.15 K, ±2 kJ/mol):

radical: anion | electron affinity (kJ/mol)
Cc1nc(C[NH])c(N)o1: Cc1nc(C[NH-])c(N)o1 | 127
Cc1nc(CN)c([NH])o1: Cc1nc(CN)c([NH-])o1 | 146
[C]#CCOC(F)(F)F: [C-]#CCOC(F)(F)F | 341